# Bond lengths and angles of CS(=O)(=O)[C@@H](Br)CC[SiH3], computed (gas phase, atoms numbered as in the SMILES, hydrogens last)

bond	length (Å)
C1-S2	1.764
S2=O3	1.430
S2=O4	1.435
S2-C5	1.800
C5-Br6	1.937
C5-C7	1.521
C7-C8	1.527
C8-Si9	1.874

angle	value (degrees)
C1-S2-O3	108.9
C1-S2-O4	107.9
C1-S2-C5	105.1
O3-S2-O4	120.3
O3-S2-C5	108.8
O4-S2-C5	104.7
S2-C5-Br6	110.5
S2-C5-C7	108.8
Br6-C5-C7	111.9
C5-C7-C8	112.8
C7-C8-Si9	112.4